Enthalpies of isomers, computed (isolated molecules, 298.15 K)

C9H10F2O (±0.02 eV)

isomer: relative enthalpy (eV)
O[C@@H](Cc1ccccc1)C(F)F: 0.000
O[C@@H](CF)Cc1ccc(F)cc1: 0.303
C#CCC(=C)CO/C=C/C(F)F: 3.333
C#CC/C=C/OCC(=C)C(F)F: 3.460
C#C[C@@H](C=C)OC/C=C/C(F)F: 3.668

C10H16 (±0.009 eV)

C=C[C@@H]1CCCC[C@H]1C=C: 0.000
C=C[C@@H]1CCCC[C@@H]1C=C: 0.075

C7H11F3 (±0.009 eV)

CCC/C=C/CC(F)(F)F: 0.000
CCC/C=C\CC(F)(F)F: 0.053

C7H14O2SSi (±0.009 eV)

C[Si](C)(C)COC(=O)/C=C\S: 0.000
C[Si](C)(C)COC(=O)/C=C/S: 0.073

C19H24N2OSi (±0.014 eV)

C#CO[C@@](CC)(c1ccc(/C=C(\C#N)C=C)cn1)[Si](C)(C)CC: 0.000
C#CO[C@@](CC)(c1ccc(/C=C(/C#N)C=C)cn1)[Si](C)(C)CC: 0.087

C10H14N2O2 (±0.03 eV)

CN(C)C/C(=N/O)Oc1ccccc1: 0.000
C[C@@H](CNO)c1cccc(/C=N/O)c1: 0.544

C18H11N5S (±0.015 eV)

C#Cc1[nH]c(/C=N/[C@@H]2CSc3ccc4cccnc4c32)nc1C#N: 0.000
C#Cc1[nH]c(/C=N\[C@@H]2CSc3ccc4cccnc4c32)nc1C#N: 0.020

C15H20ClN3O4S (±0.015 eV)

O=C(N[C@@H]1CCC[C@H](NO)[C@@H]2CCOC[C@H]21)C(=O)c1nc(Cl)cs1: 0.000
O=C(N[C@@H]1CCC[C@@H](NO)[C@@H]2CCOC[C@@H]21)C(=O)c1nc(Cl)cs1: 0.080
O=C(N[C@@H]1CCC[C@@H](NO)[C@@H]2CCOC[C@H]21)C(=O)c1nc(Cl)cs1: 0.102
O=C(N[C@@H]1CCC[C@H](NO)[C@@H]2CCOC[C@@H]21)C(=O)c1nc(Cl)cs1: 0.191